## Enthalpies of isomers of C19H33NO, calculated (gas phase, 298.15 K, from a machine-learned potential, ±0.3 kcal/mol)

| isomer | enthalpy above the lowest of these (kcal/mol) |
| --- | --- |
| O=C(NC1CCCCCCC1)[C@@]12CCCCC[C@@H]1CCC2 | 0.0 |
| O=C(NC1CCCCCCC1)[C@@]12CCCCC[C@H]1CCC2 | 0.2 |